## Computed conformers of C[C@H]1CSC[C@H]1[C@@](O)([C@@](O)(NO)Nc1nnns1)[Si](C)(C)C (isolated molecules, atoms numbered as in the SMILES, hydrogens last, from a machine-learned potential, ±0.1 kcal/mol)

conformer: shape, relative energy (kcal/mol)
1: C5-C6-C7-O8 -71°; C6-C7-O8-H32 175°; C6-C7-C9-O10 51°; C7-C9-O10-H33 -172°; C7-C9-N11-O12 73°; hydrogen bond O8-H···O12 2.03 Å; hydrogen bond O10-H···N15 1.99 Å, 0.00
2: C5-C6-C7-O8 56°; C6-C7-O8-H32 55°; C6-C7-C9-O10 -53°; C7-C9-O10-H33 -177°; C7-C9-N11-O12 -81°; hydrogen bond O10-H···N15 2.13 Å; hydrogen bond N11-H···N15 2.27 Å; hydrogen bond N13-H···O8 2.10 Å, 1.16
3: C5-C6-C7-O8 57°; C6-C7-O8-H32 56°; C6-C7-C9-O10 -56°; C7-C9-O10-H33 96°; C7-C9-N11-O12 -86°; hydrogen bond O10-H···O12 2.03 Å; hydrogen bond N11-H···N15 2.04 Å; hydrogen bond N13-H···O8 2.06 Å, 2.24
4: C5-C6-C7-O8 62°; C6-C7-O8-H32 -76°; C6-C7-C9-O10 57°; C7-C9-O10-H33 144°; C7-C9-N11-O12 179°; hydrogen bond O10-H···O12 2.18 Å, 4.76
5: C5-C6-C7-O8 53°; C6-C7-O8-H32 64°; C6-C7-C9-O10 -67°; C7-C9-O10-H33 172°; C7-C9-N11-O12 69°, 5.14